Calculated electron affinities of radicals (isolated molecules, 298.15 K, ±0.02 eV)

radical,anion,electron affinity (eV)
[C]#CCC1CCC(N)C1,[C-]#CCC1CCC(N)C1,3.069
C#CCC1CCC([NH])C1,C#CCC1CCC([NH-])C1,0.942